**Vibrations of O=C/C=C\OCc1ccc(Cl)cc1, C10H9ClO2 (computed, isolated molecules, harmonic)**

Harmonic vibrations (cm^-1): 13, 14, 51, 114, 134, 140, 189, 270, 295, 360, 364, 394, 412, 440, 471, 542, 641, 669, 721, 748, 790, 818, 844, 850, 942, 961, 966, 986, 1021, 1029, 1037, 1110, 1120, 1127, 1172, 1196, 1237, 1244, 1296, 1317, 1342, 1389, 1400, 1440, 1462, 1509, 1532, 1624, 1650, 1682, 1734, 2975, 3044, 3121, 3156, 3179, 3190, 3214, 3216, 3220
Zero-point energy: 104.5 kcal/mol
Entropy at 298.15 K (vibrations below 60 cm^-1 counted as 60): 465.2 J/(mol K)
Rotational constants (GHz): 1.523, 0.270, 0.248